Computed conformers (gas phase, atoms numbered as in the SMILES, hydrogens last, ±0.4 kJ/mol)

CO[C@](C)(O)C(C)C

conformer: shape | ΔE (kJ/mol)
1: C1-O2-C3-C4 179°; O2-C3-O5-H15 62°; O2-C3-C6-C7 -178° | 0.0
2: C1-O2-C3-C4 53°; O2-C3-O5-H15 -59°; O2-C3-C6-C7 174° | 0.5
3: C1-O2-C3-C4 172°; O2-C3-O5-H15 -86°; O2-C3-C6-C7 -50° | 9.9
4: C1-O2-C3-C4 70°; O2-C3-O5-H15 94°; O2-C3-C6-C7 63° | 10.7

C=C[C@](C)(O)C#N

1: C1-C2-C3-C4 -122°; C2-C3-O5-H14 -55° | 0.0
2: C1-C2-C3-C4 109°; C2-C3-O5-H14 -60° | 3.8
3: C1-C2-C3-C4 -112°; C2-C3-O5-H14 174° | 5.9
4: C1-C2-C3-C4 -2°; C2-C3-O5-H14 -56° | 9.9

COCNS(=O)(=O)c1cccc(OC)c1

1: C1-O2-C3-N4 -69°; O2-C3-N4-S5 126°; C3-N4-S5-O6 -42°; N4-S5-C8-C9 86°; C11-C12-O13-C14 179° | 0.0
2: C1-O2-C3-N4 70°; O2-C3-N4-S5 -122°; C3-N4-S5-O6 -158°; N4-S5-C8-C9 79°; C11-C12-O13-C14 180° | 1.0
3: C1-O2-C3-N4 176°; O2-C3-N4-S5 -83°; C3-N4-S5-O6 179°; N4-S5-C8-C9 -98°; C11-C12-O13-C14 -179° | 1.8
4: C1-O2-C3-N4 -69°; O2-C3-N4-S5 125°; C3-N4-S5-O6 -174°; N4-S5-C8-C9 87°; C11-C12-O13-C14 1° | 2.1
5: C1-O2-C3-N4 177°; O2-C3-N4-S5 -81°; C3-N4-S5-O6 -46°; N4-S5-C8-C9 -96°; C11-C12-O13-C14 -2° | 4.3